Geometry (computed, gas phase, Å, at the energy minimum)

**CC(=O)N[C@@]1(C)C[C@@H]2N[C@@H](N(C)C)C[C@H]21, C11H21N3O**

Rotational constants (GHz): 1.180, 0.329, 0.296

36
C11H21N3O
H -3.4678 -3.4692 1.3280
H 2.5291 -0.7013 0.7064
H 1.4543 -0.7122 -1.5220
H 0.0684 1.4199 2.1889
C -0.1863 -2.7854 -1.8252
C -3.3332 -2.3912 1.2563
N -1.3211 -1.7230 0.0739
H -0.7218 0.7130 -0.0250
C 2.4016 3.4786 0.9966
H 1.3206 1.7419 -1.8063
C 1.5795 -0.1967 0.5434
H -0.1832 2.8663 1.1901
H -1.9674 -0.0552 -1.9944
H 0.5976 2.9885 2.7807
C -2.6279 -2.0821 -0.0429
H 3.4024 3.3444 0.5879
C -0.0761 0.5812 -0.8963
O -3.1939 -2.1571 -1.1198
C 0.5023 2.3716 1.8888
H -2.7880 -2.0444 2.1319
N 0.8342 1.7205 -0.9175
C -0.9017 -0.2384 -1.9105
C -0.4517 -1.5011 -1.0695
C 0.7777 -0.6321 -0.6643
H 2.4812 4.0669 1.9097
H -4.3172 -1.9319 1.2335
H 1.7961 4.0367 0.2713
C 1.8316 1.3161 0.1541
H 2.8294 1.3997 -0.2776
N 1.8249 2.1799 1.3131
H -0.8983 -1.7594 0.9843
H -0.4415 -0.2851 -2.8971
H -1.1210 -3.2012 -2.1965
H 0.2906 -3.5157 -1.1700
H 1.0027 -0.2466 1.4667
H 0.4741 -2.5960 -2.6707

**COc1cccn1CO, C6H9NO2**

Rotational constants (GHz): 2.011, 1.779, 1.008

18
C6H9NO2
O 0.6049 0.1186 -1.2946
C 0.8983 0.8765 1.0754
H -2.0600 -2.1042 0.2820
C -1.4709 -1.4529 -0.3560
H 2.6030 0.6483 -1.1961
H 0.3081 0.8540 3.2380
H 1.4659 1.9938 -1.4535
C 1.6816 0.9522 -1.6939
H -1.8582 -0.2035 -1.7632
O -2.3758 -0.7135 -1.1345
H -0.8157 -2.0517 -0.9887
H 1.7091 1.5801 1.0232
H -1.5432 -0.9413 2.4107
N -0.6525 -0.6295 0.4936
C 0.3589 0.1636 0.0363
C 0.1543 0.4933 2.2365
C -0.7903 -0.4159 1.8516
H 1.7825 0.8320 -2.7669

**C#C/C=C/[C@@H](C=O)CF, C7H7FO**

Rotational constants (GHz): 2.478, 0.845, 0.666

16
C7H7FO
C 0.2214 1.8274 -1.1357
H 0.4799 1.3597 0.9399
H -0.1730 -0.9617 -0.9756
H -2.8102 -3.9896 1.0186
O 2.7968 0.8596 -1.0615
H -0.8758 -0.2807 1.9238
C -1.6073 -2.0664 0.9900
C 0.6236 0.8729 -0.0296
C -2.2474 -3.0897 1.0093
C 2.0939 0.5229 -0.1409
H 2.4898 -0.0921 0.6853
H 0.2843 1.3491 -2.1116
C -0.1748 -0.3963 -0.0503
C -0.8618 -0.8529 1.0039
F -1.0899 2.2231 -0.9310
H 0.8504 2.7147 -1.1346